Conformers, calculated (gas phase, atoms numbered as in the SMILES, hydrogens last, ±0.4 kJ/mol)

CO[C@@H]1CC[C@H]1CN

conformer	shape	relative energy (kJ/mol)
1	C1-O2-C3-C4 -71°; C5-C6-C7-N8 172°; C6-C7-N8-H20 65°	0.0
2	C1-O2-C3-C4 -73°; C5-C6-C7-N8 -69°; C6-C7-N8-H20 56°	1.8
3	C1-O2-C3-C4 -73°; C5-C6-C7-N8 55°; C6-C7-N8-H20 -166°	2.3
4	C1-O2-C3-C4 177°; C5-C6-C7-N8 -65°; C6-C7-N8-H20 57°	2.8
5	C1-O2-C3-C4 -179°; C5-C6-C7-N8 54°; C6-C7-N8-H20 -74°	4.4

CO[C@@H]1CC[C@@H]1F

conformer	shape	relative energy (kJ/mol)
1	C1-O2-C3-C4 -180°	0.0
2	C1-O2-C3-C4 -83°	5.6
3	C1-O2-C3-C4 38°	9.8
4	C1-O2-C3-C4 48°	14.5

CO[C@@H]1CC[C@H]1F

conformer	shape	relative energy (kJ/mol)
1	C1-O2-C3-C4 177°	0.0
2	C1-O2-C3-C4 63°	10.7
3	C1-O2-C3-C4 -79°	17.5